## Effects of one substituent (computed, gas phase, 298.15 K, machine-learned potential, ±1.9 kJ/mol)

### Bond dissociation enthalpy

substituent        molecule               product                        bond dissociation enthalpy (kJ/mol)
tert-butyl         CC(C)(C)C1C=CCC1       CC(C)(C)C1[C]=CCC1 + [H]       472.9
isopropyl          CC(C)C1C=CCC1          CC(C)C1[C]=CCC1 + [H]          473.3
2-hydroxyethyl     OCCC1C=CCC1            OCCC1[C]=CCC1 + [H]            473.8
dihydroxyboryl     OB(O)C1C=CCC1          OB(O)C1[C]=CCC1 + [H]          474.2
aminomethyl        NCC1C=CCC1             NCC1[C]=CCC1 + [H]             474.6
ethyl              CCC1C=CCC1             CCC1[C]=CCC1 + [H]             475.3
methoxy            COC1C=CCC1             COC1[C]=CCC1 + [H]             475.3
dimethylphosphino  CP(C)C1C=CCC1          CP(C)C1[C]=CCC1 + [H]          475.3
hydroxymethyl      OCC1C=CCC1             OCC1[C]=CCC1 + [H]             475.5
2-oxopropyl        CC(=O)CC1C=CCC1        CC(=O)CC1[C]=CCC1 + [H]        475.7
cyclobutyl         C1=CC(C2CCC2)CC1       [C]1=CCCC1C1CCC1 + [H]         475.7
H                  C1=CCCC1               [C]1=CCCC1 + [H]               476.2
amino              NC1C=CCC1              NC1[C]=CCC1 + [H]              476.3
methoxymethyl      COCC1C=CCC1            COCC1[C]=CCC1 + [H]            476.4
acetyl             CC(=O)C1C=CCC1         CC(=O)C1[C]=CCC1 + [H]         476.5
silyl              [SiH3]C1C=CCC1         [SiH3]C1[C]=CCC1 + [H]         476.6
cyclopropyl        C1=CC(C2CC2)CC1        [C]1=CCCC1C1CC1 + [H]          476.8
isopropenyl        C=C(C)C1C=CCC1         C=C(C)C1[C]=CCC1 + [H]         476.8
propargyl          C#CCC1C=CCC1           C#CCC1[C]=CCC1 + [H]           477.0
carbamoyl          NC(=O)C1C=CCC1         NC(=O)C1[C]=CCC1 + [H]         477.1
fluoromethyl       FCC1C=CCC1             FCC1[C]=CCC1 + [H]             477.5
4-methylphenyl     Cc1ccc(C2C=CCC2)cc1    Cc1ccc(C2[C]=CCC2)cc1 + [H]    478.1
4-methoxyphenyl    COc1ccc(C2C=CCC2)cc1   COc1ccc(C2[C]=CCC2)cc1 + [H]   478.1
4-chlorophenyl     Clc1ccc(C2C=CCC2)cc1   Clc1ccc(C2[C]=CCC2)cc1 + [H]   478.4
4-fluorophenyl     Fc1ccc(C2C=CCC2)cc1    Fc1ccc(C2[C]=CCC2)cc1 + [H]    478.4
formyl             O=CC1C=CCC1            O=CC1[C]=CCC1 + [H]            478.6
4-pyridyl          C1=CC(c2ccncc2)CC1     [C]1=CCCC1c1ccncc1 + [H]       478.7
phenoxy            C1=CC(Oc2ccccc2)CC1    [C]1=CCCC1Oc1ccccc1 + [H]      478.7
4-cyanophenyl      N#Cc1ccc(C2C=CCC2)cc1  N#Cc1ccc(C2[C]=CCC2)cc1 + [H]  478.9
2-furyl            C1=CC(c2ccco2)CC1      [C]1=CCCC1c1ccco1 + [H]        479.1
hydroxy            OC1C=CCC1              OC1[C]=CCC1 + [H]              479.5
methylthio         CSC1C=CCC1             CSC1[C]=CCC1 + [H]             480.9
methoxycarbonyl    COC(=O)C1C=CCC1        COC(=O)C1[C]=CCC1 + [H]        480.9
difluoromethyl     FC(F)C1C=CCC1          FC(F)C1[C]=CCC1 + [H]          481.3
mercapto           SC1C=CCC1              SC1[C]=CCC1 + [H]              481.7
ethynyl            C#CC1C=CCC1            C#CC1[C]=CCC1 + [H]            481.8
fluoro             FC1C=CCC1              FC1[C]=CCC1 + [H]              482.5
acetoxy            CC(=O)OC1C=CCC1        CC(=O)OC1[C]=CCC1 + [H]        482.8
bromo              BrC1C=CCC1             BrC1[C]=CCC1 + [H]             484.1
cyano              N#CC1C=CCC1            N#CC1[C]=CCC1 + [H]            484.3

substituent      molecule                  product                           bond dissociation enthalpy (kJ/mol)
vinyl            C#CN1CCC(C=C)C1           C#CN1CC[C](C=C)C1 + [H]           345.6
phenyl           C#CN1CCC(c2ccccc2)C1      C#CN1CC[C](c2ccccc2)C1 + [H]      354.7
ethynyl          C#CC1CCN(C#C)C1           C#C[C]1CCN(C#C)C1 + [H]           359.7
formyl           C#CN1CCC(C=O)C1           C#CN1CC[C](C=O)C1 + [H]           365.4
acetyl           C#CN1CCC(C(C)=O)C1        C#CN1CC[C](C(C)=O)C1 + [H]        367.5
cyano            C#CN1CCC(C#N)C1           C#CN1CC[C](C#N)C1 + [H]           372.7
carboxy          C#CN1CCC(C(=O)O)C1        C#CN1CC[C](C(=O)O)C1 + [H]        375.8
methoxycarbonyl  C#CN1CCC(C(=O)OC)C1       C#CN1CC[C](C(=O)OC)C1 + [H]       376.9
dimethylamino    C#CN1CCC(N(C)C)C1         C#CN1CC[C](N(C)C)C1 + [H]         380.0
methylthio       C#CN1CCC(SC)C1            C#CN1CC[C](SC)C1 + [H]            381.9
amino            C#CN1CCC(N)C1             C#CN1CC[C](N)C1 + [H]             384.4
carbamoyl        C#CN1CCC(C(N)=O)C1        C#CN1CC[C](C(N)=O)C1 + [H]        385.4
mercapto         C#CN1CCC(S)C1             C#CN1CC[C](S)C1 + [H]             387.4
acetamido        C#CN1CCC(NC(C)=O)C1       C#CN1CC[C](NC(C)=O)C1 + [H]       390.1
nitro            C#CN1CCC([N+](=O)[O-])C1  C#CN1CC[C]([N+](=O)[O-])C1 + [H]  391.5
cyclopropyl      C#CN1CCC(C2CC2)C1         C#CN1CC[C](C2CC2)C1 + [H]         395.7
tert-butyl       C#CN1CCC(C(C)(C)C)C1      C#CN1CC[C](C(C)(C)C)C1 + [H]      399.2
methoxy          C#CN1CCC(OC)C1            C#CN1CC[C](OC)C1 + [H]            400.4
hydroxy          C#CN1CCC(O)C1             C#CN1CC[C](O)C1 + [H]             400.5
methyl           C#CN1CCC(C)C1             C#CN1CC[C](C)C1 + [H]             400.9
chloro           C#CN1CCC(Cl)C1            C#CN1CC[C](Cl)C1 + [H]            402.4
ethyl            C#CN1CCC(CC)C1            C#CN1CC[C](CC)C1 + [H]            402.9
benzyl           C#CN1CCC(Cc2ccccc2)C1     C#CN1CC[C](Cc2ccccc2)C1 + [H]     403.1
aminomethyl      C#CN1CCC(CN)C1            C#CN1CC[C](CN)C1 + [H]            403.6
isopropyl        C#CN1CCC(C(C)C)C1         C#CN1CC[C](C(C)C)C1 + [H]         404.2
bromo            C#CN1CCC(Br)C1            C#CN1CC[C](Br)C1 + [H]            405.7
H                C#CN1CCCC1                C#CN1C[CH]CC1 + [H]               408.4
methylsulfonyl   C#CN1CCC(S(C)(=O)=O)C1    C#CN1CC[C](S(C)(=O)=O)C1 + [H]    409.5
hydroxymethyl    C#CN1CCC(CO)C1            C#CN1CC[C](CO)C1 + [H]            410.4
trifluoromethyl  C#CN1CCC(C(F)(F)F)C1      C#CN1CC[C](C(F)(F)F)C1 + [H]      414.3
acetoxy          C#CN1CCC(OC(C)=O)C1       C#CN1CC[C](OC(C)=O)C1 + [H]       414.3
fluoro           C#CN1CCC(F)C1             C#CN1CC[C](F)C1 + [H]             419.1

### Deprotonation enthalpy

substituent      molecule               product                    deprotonation enthalpy (kJ/mol)
carbamoyl        NC(=O)COCC(=O)O        NC(=O)CO[CH-]C(=O)O        1472.6
methylsulfonyl   CS(=O)(=O)COCC(=O)O    CS(=O)(=O)CO[CH-]C(=O)O    1478.8
nitro            O=C(O)COC[N+](=O)[O-]  O=C(O)[CH-]OC[N+](=O)[O-]  1485.8
cyano            N#CCOCC(=O)O           N#CCO[CH-]C(=O)O           1493.1
hydroxy          O=C(O)COCO             O=C(O)[CH-]OCO             1493.5
bromo            O=C(O)COCBr            O=C(O)[CH-]OCBr            1497.2
formyl           O=CCOCC(=O)O           O=CCO[CH-]C(=O)O           1502.0
trifluoromethyl  O=C(O)COCC(F)(F)F      O=C(O)[CH-]OCC(F)(F)F      1502.5
acetyl           CC(=O)COCC(=O)O        CC(=O)CO[CH-]C(=O)O        1502.7
chloro           O=C(O)COCCl            O=C(O)[CH-]OCCl            1505.4
acetamido        CC(=O)NCOCC(=O)O       CC(=O)NCO[CH-]C(=O)O       1509.1
mercapto         O=C(O)COCS             O=C(O)[CH-]OCS             1512.0
fluoro           O=C(O)COCF             O=C(O)[CH-]OCF             1517.2
amino            NCOCC(=O)O             NCO[CH-]C(=O)O             1520.5
hydroxymethyl    O=C(O)COCCO            O=C(O)[CH-]OCCO            1520.9
propargyl        C#CCCOCC(=O)O          C#CCCO[CH-]C(=O)O          1521.4
phenyl           O=C(O)COCc1ccccc1      O=C(O)[CH-]OCc1ccccc1      1524.8
methoxycarbonyl  COC(=O)COCC(=O)O       COC(=O)CO[CH-]C(=O)O       1525.1
ethynyl          C#CCOCC(=O)O           C#CCO[CH-]C(=O)O           1526.2
acetoxy          CC(=O)OCOCC(=O)O       CC(=O)OCO[CH-]C(=O)O       1526.3
methylthio       CSCOCC(=O)O            CSCO[CH-]C(=O)O            1527.7
aminomethyl      NCCOCC(=O)O            NCCO[CH-]C(=O)O            1530.7
vinyl            C=CCOCC(=O)O           C=CCO[CH-]C(=O)O           1532.7
methoxymethyl    COCCOCC(=O)O           COCCO[CH-]C(=O)O           1534.1
benzyl           O=C(O)COCCc1ccccc1     O=C(O)[CH-]OCCc1ccccc1     1534.9
tert-butyl       CC(C)(C)COCC(=O)O      CC(C)(C)CO[CH-]C(=O)O      1535.2
methoxy          COCOCC(=O)O            COCO[CH-]C(=O)O            1536.4
cyclopropyl      O=C(O)COCC1CC1         O=C(O)[CH-]OCC1CC1         1537.2
dimethylamino    CN(C)COCC(=O)O         CN(C)CO[CH-]C(=O)O         1538.1
isopropyl        CC(C)COCC(=O)O         CC(C)CO[CH-]C(=O)O         1538.4
ethyl            CCCOCC(=O)O            CCCO[CH-]C(=O)O            1539.9
methyl           CCOCC(=O)O             CCO[CH-]C(=O)O             1542.5
H                COCC(=O)O              CO[CH-]C(=O)O              1543.0